Bonds broken and formed, calculated (gas phase, 298.15 K, bond dissociation enthalpies in kJ/mol, machine-learned potential, ±2 kJ/mol)

O=Cc1cc([N+](=O)[O-])ccn1 + C -> Cc1c([N+](=O)[O-])ccnc1C=O + [H][H]; broken C-H in O=Cc1cc([N+](=O)[O-])ccn1 495, C-H in C 438; formed C-C in Cc1c([N+](=O)[O-])ccnc1C=O 442, H-H in [H][H] 435; ΔH 933 - 877 = 56 kJ/mol

O=S(=O)(CCO)NCF + CCl -> CNS(=O)(=O)CCO + FCCl; broken N-C in O=S(=O)(CCO)NCF 398, C-Cl in CCl 350; formed N-C in CNS(=O)(=O)CCO 367, C-Cl in FCCl 355; ΔH 748 - 722 = 26 kJ/mol

CC#CCC(N)(O)c1ccc(Cl)cc1 + C -> CC#CCC(C)(N)O + Clc1ccccc1; broken C-C in CC#CCC(N)(O)c1ccc(Cl)cc1 420, C-H in C 438; formed C-C in CC#CCC(C)(N)O 368, C-H in Clc1ccccc1 475; ΔH 858 - 843 = 15 kJ/mol

NC1=CC(=O)OC1=O + BrBr -> O=C1C=C(Br)C(=O)O1 + NBr; broken C-N in NC1=CC(=O)OC1=O 496, Br-Br in BrBr 192; formed C-Br in O=C1C=C(Br)C(=O)O1 356, N-Br in NBr 218; ΔH 688 - 574 = 114 kJ/mol